Geometry and vibrations of C#C/C=N/C(=O)CCF, C6H6FNO, calculated (isolated molecules, Å, at the energy minimum):

Frequencies (harmonic, cm-1): 40, 66, 106, 118, 145, 244, 268, 349, 394, 485, 562, 601, 660, 671, 684, 853, 890, 984, 989, 1015, 1078, 1101, 1216, 1264, 1278, 1370, 1391, 1428, 1456, 1521, 1657, 1774, 2168, 3058, 3078, 3094, 3128, 3143, 3460
Zero-point energy: 286 kJ/mol
Entropy at 298.15 K (vibrations below 60 cm^-1 counted as 60): 405.9 J/(mol K)
Rotational constants (GHz): 2.576, 0.972, 0.792

15
C#C/C=N/C(=O)CCF C6H6FNO
C -3.043 2.339 -0.717
C -2.240 1.440 -0.755
C -1.354 0.321 -0.808
N -0.087 0.472 -0.772
C 0.668 -0.724 -0.891
O 0.480 -1.525 -1.772
C 1.772 -0.844 0.129
C 1.310 -0.496 1.523
F 0.249 -1.327 1.868
H -3.734 3.144 -0.686
H -1.809 -0.667 -0.881
H 2.163 -1.858 0.084
H 2.566 -0.150 -0.155
H 2.103 -0.653 2.251
H 0.953 0.530 1.580